**Enthalpies of isomers, calculated (isolated molecules, 298.15 K)**

C12H17N7O4S (±1 kcal/mol):

{"isomer": "O=C(Nc1nnon1)[C@@H]1CCC[C@@H](O[C@H](CO)c2csnn2)NC1", "enthalpy_above_the_lowest_of_these_kcal_per_mol": 0.0}
{"isomer": "C[C@@H](CCN[C@H]1Cc2nnsc2CO1)n1nc(CO)c([N+](=O)[O-])n1", "enthalpy_above_the_lowest_of_these_kcal_per_mol": 26.4}
{"isomer": "COCNN(CCc1ccnnc1)COC(=O)c1nnc(NO)s1", "enthalpy_above_the_lowest_of_these_kcal_per_mol": 28.7}

C10H7ClO (±0.2 kcal/mol):

{"isomer": "C#C[C@@H]1O[C@H]1c1ccc(Cl)cc1", "enthalpy_above_the_lowest_of_these_kcal_per_mol": 0.0}
{"isomer": "C#C[C@@H]1O[C@@H]1c1ccc(Cl)cc1", "enthalpy_above_the_lowest_of_these_kcal_per_mol": 0.2}

C8H13O3P (±0.2 kcal/mol):

{"isomer": "C=C[C@@H](O/C=C/P(C)C)C(=O)O", "enthalpy_above_the_lowest_of_these_kcal_per_mol": 0.0}
{"isomer": "C=C[C@@H](O/C=C\\P(C)C)C(=O)O", "enthalpy_above_the_lowest_of_these_kcal_per_mol": 0.6}